Bond dissociation enthalpies of NCCOC(=O)OCC(F)F, computed (isolated molecules, 298.15 K, ±0.5 kcal/mol)

bond: radicals formed; bond dissociation enthalpy (kcal/mol)
C-F: NCCOC(=O)OC[CH]F + [F] (fluorine atom); 119.3
C-O: NCC[O] + O=[C]OCC(F)F; 104.0
C-H: NCCOC(=O)OC[C](F)F + [H] (hydrogen atom); 102.9
C-O: NCCO[C]=O + [O]CC(F)F; 102.2
N-H: [NH]CCOC(=O)OCC(F)F + [H] (hydrogen atom); 101.2
C-H: NCCOC(=O)O[CH]C(F)F + [H] (hydrogen atom); 100.0
C-H: NC[CH]OC(=O)OCC(F)F + [H] (hydrogen atom); 99.5
C-C: [CH2]OC(=O)OCCN + F[CH]F; 93.0
C-O: [CH2]CN + [O]C(=O)OCC(F)F; 92.7
C-H: N[CH]COC(=O)OCC(F)F + [H] (hydrogen atom); 91.5
C-O: NCCOC([O])=O + [CH2]C(F)F; 88.9
C-N: [NH2] (amino radical) + [CH2]COC(=O)OCC(F)F; 87.4
C-C: [CH2]N + [CH2]OC(=O)OCC(F)F; 84.2